## Bond dissociation enthalpies, calculated (gas phase, 298.15 K, ±3 kJ/mol)

### Cc1ccc(C(O)(O)CF)cc1

bond: radicals formed | bond dissociation enthalpy (kJ/mol)
- C-F: [CH2]C(O)(O)c1ccc(C)cc1 + fluorine atom, [F] | 476
- C-H: Cc1c[c]c(C(O)(O)CF)cc1 + hydrogen atom, [H] | 474
- C-H: Cc1[c]cc(C(O)(O)CF)cc1 + hydrogen atom, [H] | 471
- O-H: Cc1ccc(C([O])(O)CF)cc1 + hydrogen atom, [H] | 455
- C-C: methyl radical, [CH3] + OC(O)(CF)c1cc[c]cc1 | 433
- C-H: Cc1ccc(C(O)(O)[CH]F)cc1 + hydrogen atom, [H] | 428
- C-C: Cc1cc[c]cc1 + O[C](O)CF | 424
- C-H: [CH2]c1ccc(C(O)(O)CF)cc1 + hydrogen atom, [H] | 375
- C-O: Cc1ccc([C](O)CF)cc1 + hydroxyl radical, [OH] | 374
- C-C: Cc1ccc([C](O)O)cc1 + [CH2]F | 339

### Cc1ccc(C(O)(O)Cc2ccc(N)cc2)cc1

- C-H: Cc1c[c]c(C(O)(O)Cc2ccc(N)cc2)cc1 + hydrogen atom, [H] | 474
- C-H: Cc1ccc(C(O)(O)Cc2c[c]c(N)cc2)cc1 + hydrogen atom, [H] | 473
- C-H: Cc1ccc(C(O)(O)Cc2[c]cc(N)cc2)cc1 + hydrogen atom, [H] | 470
- C-H: Cc1[c]cc(C(O)(O)Cc2ccc(N)cc2)cc1 + hydrogen atom, [H] | 470
- C-C: [CH2]C(O)(O)c1ccc(C)cc1 + Nc1cc[c]cc1 | 446
- O-H: Cc1ccc(C([O])(O)Cc2ccc(N)cc2)cc1 + hydrogen atom, [H] | 446
- C-N: Cc1ccc(C(O)(O)Cc2cc[c]cc2)cc1 + amino radical, [NH2] | 436
- C-C: methyl radical, [CH3] + Nc1ccc(CC(O)(O)c2cc[c]cc2)cc1 | 432
- C-C: Cc1cc[c]cc1 + Nc1ccc(C[C](O)O)cc1 | 423
- N-H: Cc1ccc(C(O)(O)Cc2ccc([NH])cc2)cc1 + hydrogen atom, [H] | 379
- C-H: Cc1ccc(C(O)(O)[CH]c2ccc(N)cc2)cc1 + hydrogen atom, [H] | 378
- C-O: Cc1ccc([C](O)Cc2ccc(N)cc2)cc1 + hydroxyl radical, [OH] | 375
- C-H: [CH2]c1ccc(C(O)(O)Cc2ccc(N)cc2)cc1 + hydrogen atom, [H] | 374
- C-C: Cc1ccc([C](O)O)cc1 + [CH2]c1ccc(N)cc1 | 284